Enthalpies of homolysis, computed (isolated molecules, 298.15 K, ±1.8 kJ/mol)

CO[SiH2]C(N)=O

bond: radicals formed; enthalpy of homolysis (kJ/mol)
- O-Si: C[O] + NC(=O)[SiH2]; 478.7
- N-H: CO[SiH2]C([NH])=O + [H]; 440.7
- C-H: [CH2]O[SiH2]C(N)=O + [H]; 406.6
- C-N: CO[SiH2][C]=O + [NH2]; 386.0
- Si-H: CO[SiH]C(N)=O + [H]; 385.5
- C-O: [CH3] + NC(=O)[SiH2][O]; 365.0
- C-Si: CO[SiH2] + N[C]=O; 336.0

CO[SiH2]F

- F-Si: CO[SiH2] + [F]; 671.4
- O-Si: C[O] + F[SiH2]; 510.2
- C-H: [CH2]O[SiH2]F + [H]; 409.1
- Si-H: CO[SiH]F + [H]; 401.4
- C-O: [CH3] + [O][SiH2]F; 397.5

CO[SiH2]N(C)C

- O-Si: C[O] + CN(C)[SiH2]; 485.5
- N-Si: CO[SiH2] + C[N]C; 413.6
- C-H: [CH2]O[SiH2]N(C)C + [H]; 403.0
- Si-H: CO[SiH]N(C)C + [H]; 393.2
- C-H: [CH2]N(C)[SiH2]OC + [H]; 384.4
- C-O: [CH3] + CN(C)[SiH2][O]; 377.4
- C-N: C[N][SiH2]OC + [CH3]; 366.8

CO[SiH2]NC(C)=O

- O-Si: C[O] + CC(=O)N[SiH2]; 497.2
- N-Si: CO[SiH2] + CC([NH])=O; 492.1
- N-H: CO[SiH2][N]C(C)=O + [H]; 468.6
- C-N: CO[SiH2][NH] + C[C]=O; 440.1
- C-H: [CH2]C(=O)N[SiH2]OC + [H]; 418.6
- C-H: [CH2]O[SiH2]NC(C)=O + [H]; 407.6
- C-O: [CH3] + CC(=O)N[SiH2][O]; 400.5
- Si-H: CO[SiH]NC(C)=O + [H]; 399.2
- C-C: CO[SiH2]N[C]=O + [CH3]; 372.2

CO[SiH2]OC(C)=O

- O-Si: CO[SiH2] + CC([O])=O; 514.1
- O-Si: C[O] + CC(=O)O[SiH2]; 506.1
- C-O: CO[SiH2][O] + C[C]=O; 459.0
- C-H: [CH2]C(=O)O[SiH2]OC + [H]; 411.6
- C-H: [CH2]O[SiH2]OC(C)=O + [H]; 409.3
- C-O: [CH3] + CC(=O)O[SiH2][O]; 400.8
- Si-H: CO[SiH]OC(C)=O + [H]; 400.3
- C-C: CO[SiH2]O[C]=O + [CH3]; 395.0

CO[SiH2]OCC#N

- O-Si: CO[SiH2] + N#CC[O]; 512.8
- O-Si: C[O] + N#CCO[SiH2]; 508.5
- C-C: [CH2]O[SiH2]OC + [C]#N; 478.0
- C-H: [CH2]O[SiH2]OCC#N + [H]; 412.4
- Si-H: CO[SiH]OCC#N + [H]; 402.5
- C-O: [CH3] + N#CCO[SiH2][O]; 400.2
- C-H: CO[SiH2]O[CH]C#N + [H]; 367.2
- C-O: CO[SiH2][O] + [CH2]C#N; 356.9